# Acidities of CS(=O)(=O)c1cc(-c2ccccc2)oc1CN (calculated, gas phase, 298.15 K, ±0.03 eV)

ion formed: atom | deprotonation enthalpy (eV)
[CH2-]S(=O)(=O)c1cc(-c2ccccc2)oc1CN: C | 15.560
CS(=O)(=O)c1cc(-c2ccccc2)oc1C[NH-]: N | 16.143